**Acidities of C=C[SiH2]OCB(O)O (calculated, isolated molecules, 298.15 K, ±0.5 kcal/mol)**

ion formed           atom  deprotonation enthalpy (kcal/mol)
C=C[SiH2]OCB([O-])O  O     358.1